# Acidities (calculated, isolated molecules, 298.15 K, from a machine-learned potential, ±0.03 eV)

## CC1CCC(C(C)C)C(C)(C(=O)NC#N)CC1

ion formed: atom | deprotonation enthalpy (eV)
- CC1CCC(C(C)C)C(C)(C(=O)[N-]C#N)CC1: N | 14.027

## CC1CCC(C(C)C)CCC(C)(CNc2csc(F)c2)C1

- CC1CCC(C(C)C)CCC(C)(C[N-]c2csc(F)c2)C1: N | 15.468

## CC1CCC(C)(C=Cc2cscn2)N1

- CC1CCC(C)(C=Cc2cscn2)[N-]1: N | 16.497